Binding of pairs of molecules, computed (isolated molecules, best geometry found, against the relaxed molecules far apart, ±0.004 eV):

pair: energy gained on contact (eV)
O=C(S)C(=O)S with Fc1ccccc1: 0.173
CS[C@@H]1C=CC1 with Oc1ccccc1: 0.307
CO[C@@H](C)C=O with C1CO1: 0.166
c1ccsc1 with O=C=O: 0.112
CC(N)=O with [SiH4]: 0.131
C#C with c1ccccc1: 0.119
C=CCCF with CF: 0.137
N=CC(F)F with ClC(Cl)Cl: 0.263
Oc1ccccc1 with [H][H]: 0.045
[OH-] with N: 0.675
CSC with CF: 0.138
CC#N with O=CC=O: 0.208